# Reaction enthalpies from bond strengths, calculated (isolated molecules, 298.15 K, bond dissociation enthalpies in kcal/mol, ±0.7 kcal/mol)

COC(=O)c1cccc(C=CCOC(C)=O)c1 + BrBr -> COC(=O)c1cccc(C=CCBr)c1 + CC(=O)OBr: ΔH 20.9 kcal/mol
  broken: C-O in COC(=O)c1cccc(C=CCOC(C)=O)c1 69.4, Br-Br in BrBr 46.0
  formed: C-Br in COC(=O)c1cccc(C=CCBr)c1 52.0, O-Br in CC(=O)OBr 42.5